Reaction thermochemistry (calculated, gas phase, 298.15 K, ±0.02 eV)

reaction: type, ΔH (eV)
- O=CCSCCCl + NO = ON=CCSCCCl + O: oxime formation, -0.601
- O=CCSCCCl + CN = CN=CCSCCCl + O: imine formation with methylamine, -0.280
- O=CCSCCCl + OO = O=C(O)CSCCCl + O: oxidation of the C(=O)-H group with hydrogen peroxide, -3.774
- O=CCSCCCl + CO = COC(O)CSCCCl: addition of methanol to the carbonyl group, -0.553
- O=CCSCCc1ccccc1 + ClCl = O=CCSC(Cl)Cc1ccccc1 + Cl: chlorination of a saturated carbon, -1.244
- O=CCSCCc1ccccc1 + ClCl = O=CCSCCc1ccc(Cl)cc1 + Cl: chlorination of the aromatic ring, -1.239
- O=CCSCCc1ccccc1 + ClCl = O=CCSCC(Cl)c1ccccc1 + Cl: chlorination of a saturated carbon, -1.305
- O=CCSCCc1ccccc1 + NO = ON=CCSCCc1ccccc1 + O: oxime formation, -0.574
- O=CCSCCl + CO = COC(O)CSCCl: addition of methanol to the carbonyl group, -0.557
- O=CCSCCl + O = OC(O)CSCCl: hydration of the carbonyl group, -0.410
- O=CCSCCl + CN = CN=CCSCCl + O: imine formation with methylamine, -0.262
- O=CCSCCl + OO = O=C(O)CSCCl + O: oxidation of the C(=O)-H group with hydrogen peroxide, -3.786
- O=CCSCO + CO = COC(O)CSCO: addition of methanol to the carbonyl group, -0.486
- O=CCSCO + ClCl = O=CC(Cl)SCO + Cl: chlorination of a saturated carbon, -1.098
- O=CCSCO + C = C=O + CCSCO: exchange of groups with methane, 0.450
- O=CCSCO + C = CC=O + CSCO: exchange of groups with methane, 0.114
- O=CCSCS + C = CC=O + CSCS: exchange of groups with methane, 0.123
- O=CCSCS + OO = O=CCS(=O)CS + O: oxidation of the sulfur atom with hydrogen peroxide, -2.196
- O=CCSCS + OO = O=C(O)CSCS + O: oxidation of the C(=O)-H group with hydrogen peroxide, -3.786
- O=CCSCS + C#N = N#CC(O)CSCS: addition of hydrogen cyanide to the carbonyl group, -0.546
- O=CCSCc1ccccc1 + ClCl = O=CCSCc1ccc(Cl)cc1 + Cl: chlorination of the aromatic ring, -1.276
- O=CCSCc1ccccc1 + OO = O=CCS(=O)Cc1ccccc1 + O: oxidation of the sulfur atom with hydrogen peroxide, -2.160
- O=CCSCc1ccccc1 + NO = ON=CCSCc1ccccc1 + O: oxime formation, -0.560
- O=CCSCc1ccccc1 + ClCl = O=CCSCc1cccc(Cl)c1 + Cl: chlorination of the aromatic ring, -1.271